Calculated electron affinities of radicals (gas phase, 298.15 K, machine-learned potential, ±0.5 kcal/mol)

| radical | anion | electron affinity (kcal/mol) |
| --- | --- | --- |
| CC(C)C(C)(C)CC[O] | CC(C)C(C)(C)CC[O-] | 44.8 |